**Proton affinities of CSCOC(=O)C(O)SC, computed (gas phase, 298.15 K, from a machine-learned potential, ±2 kJ/mol)**

ion formed	atom	proton affinity (kJ/mol)
CSCOC(=[OH+])C(O)SC	O	846.3
CSCOC(=O)C(O)[SH+]C	S	839.2
CSC(O)C(=O)OC[SH+]C	S	816.4
CSC[OH+]C(=O)C(O)SC	O	776.7